## Conformers (calculated, isolated molecules, atoms numbered as in the SMILES, hydrogens last, from a machine-learned potential, ±0.4 kJ/mol)

### C#C[C@@H]1Cc2ncnnc2C[C@@H]2C[C@@H](OC(F)(F)F)CC[C@H]21

conformer	shape	relative energy (kJ/mol)
1	C13-C14-O15-C16 -136°; C14-O15-C16-F17 -178°; C11 on C12 equatorial; O15 on C14 axial; C3 on C22 equatorial	0.00
2	C13-C14-O15-C16 -105°; C14-O15-C16-F17 178°; C11 on C12 equatorial; O15 on C14 axial; C3 on C22 equatorial	0.03
3	C13-C14-O15-C16 -108°; C14-O15-C16-F17 -62°; C11 on C12 equatorial; O15 on C14 axial; C3 on C22 equatorial	10.73
4	C13-C14-O15-C16 -170°; C14-O15-C16-F17 163°; C11 on C12 equatorial; O15 on C14 axial; C3 on C22 equatorial	13.29

### C#C[C@@H]1Cc2ncnnc2C[C@@H]2C[C@H](OC(F)(F)F)CC[C@H]21

conformer	shape	relative energy (kJ/mol)
1	C13-C14-O15-C16 104°; C14-O15-C16-F17 62°; C11 on C12 equatorial; O15 on C14 equatorial; C3 on C22 equatorial	0.00
2	C13-C14-O15-C16 137°; C14-O15-C16-F17 -62°; C11 on C12 equatorial; O15 on C14 equatorial; C3 on C22 equatorial	0.09
3	C13-C14-O15-C16 172°; C14-O15-C16-F17 78°; C11 on C12 equatorial; O15 on C14 equatorial; C3 on C22 equatorial	2.99
4	C13-C14-O15-C16 -87°; C14-O15-C16-F17 -74°; C11 on C12 equatorial; O15 on C14 equatorial; C3 on C22 equatorial	11.46

### O=S(=O)(Nc1nnon1)c1ncco1

conformer	shape	relative energy (kJ/mol)
1	O1-S2-N4-C5 173°; S2-N4-C5-N6 -169°; O1-S2-C10-N11 -85°	0.00
2	O1-S2-N4-C5 52°; S2-N4-C5-N6 176°; O1-S2-C10-N11 12°	7.40
3	O1-S2-N4-C5 55°; S2-N4-C5-N6 -155°; O1-S2-C10-N11 94°; hydrogen bond N4-H···N11 2.19 Å	21.30

### C[Si](C)(C)Cc1cccc(Oc2ccccc2)c1

conformer	shape	relative energy (kJ/mol)
1	C1-Si2-C5-C6 177°; Si2-C5-C6-C7 90°; C9-C10-O11-C12 -146°; C10-O11-C12-C13 47°	0.00
2	C1-Si2-C5-C6 54°; Si2-C5-C6-C7 -97°; C9-C10-O11-C12 127°; C10-O11-C12-C13 154°	0.22
3	C1-Si2-C5-C6 -57°; Si2-C5-C6-C7 91°; C9-C10-O11-C12 146°; C10-O11-C12-C13 138°	1.81
4	C1-Si2-C5-C6 177°; Si2-C5-C6-C7 87°; C9-C10-O11-C12 137°; C10-O11-C12-C13 146°	1.88
5	C1-Si2-C5-C6 63°; Si2-C5-C6-C7 91°; C9-C10-O11-C12 32°; C10-O11-C12-C13 -133°	2.35

### CSc1nncc2c1c(N)cn2CSc1cnnc2cnccc12

conformer	shape	relative energy (kJ/mol)
1	C1-S2-C3-N4 -8°; C8-C9-N10-H29 -35°; C11-N12-C13-S14 -94°; N12-C13-S14-C15 52°; C13-S14-C15-C16 79°	0.00
2	C1-S2-C3-N4 1°; C8-C9-N10-H29 -32°; C11-N12-C13-S14 68°; N12-C13-S14-C15 65°; C13-S14-C15-C16 86°	0.16
3	C1-S2-C3-N4 -2°; C8-C9-N10-H29 -160°; C11-N12-C13-S14 70°; N12-C13-S14-C15 64°; C13-S14-C15-C16 88°	0.18
4	C1-S2-C3-N4 -7°; C8-C9-N10-H29 -163°; C11-N12-C13-S14 -93°; N12-C13-S14-C15 55°; C13-S14-C15-C16 81°	0.26
5	C1-S2-C3-N4 8°; C8-C9-N10-H29 34°; C11-N12-C13-S14 96°; N12-C13-S14-C15 -44°; C13-S14-C15-C16 103°	7.32

### COC(=O)c1nc2c(o1)C[C@@H](C(C)(C)CO)C2

conformer	shape	relative energy (kJ/mol)
1	C1-O2-C3-O4 0°; O2-C3-C5-N6 0°; C10-C11-C12-C13 -175°; C11-C12-C15-O16 -55°; C12-C15-O16-H32 -175°	0.00
2	C1-O2-C3-O4 0°; O2-C3-C5-N6 -180°; C10-C11-C12-C13 64°; C11-C12-C15-O16 -55°; C12-C15-O16-H32 -174°	2.83
3	C1-O2-C3-O4 1°; O2-C3-C5-N6 1°; C10-C11-C12-C13 -57°; C11-C12-C15-O16 178°; C12-C15-O16-H32 178°	3.28
4	C1-O2-C3-O4 0°; O2-C3-C5-N6 0°; C10-C11-C12-C13 61°; C11-C12-C15-O16 -177°; C12-C15-O16-H32 -179°	3.52
5	C1-O2-C3-O4 1°; O2-C3-C5-N6 0°; C10-C11-C12-C13 -54°; C11-C12-C15-O16 -67°; C12-C15-O16-H32 -175°	5.54